Enthalpies of isomers (computed, gas phase, 298.15 K):

**C10H14ClN (±0.02 eV)**

isomer: relative enthalpy (eV)
Cc1ccc(C[C@@H](Cl)CN)cc1: 0.000
NC[C@@H](Cl)CCc1ccccc1: 0.077

**C10H13FN4O3 (±0.012 eV)**

CCc1cncc(OC(=O)[C@@]2(N)CON[C@@H]2F)n1: 0.000
CCc1cncc(OC(=O)[C@@]2(N)CON[C@H]2F)n1: 0.001

**C12H17OP (±0.01 eV)**

COC/C=C/c1cccc(P(C)C)c1: 0.000
COC/C=C\c1cccc(P(C)C)c1: 0.054

**C16H30N4O (±0.013 eV)**

C[C@@]1(NC[C@@H]2[C@H]3CCC[C@@H]3C[C@@H]2NN)CCC[C@H]1C(N)=O: 0.324
C[C@@]1(NC[C@@H]2[C@@H]3CCC[C@H]3C[C@H]2NN)CCC[C@@H]1C(N)=O: 0.273
C[C@@]1(NC[C@@H]2[C@@H]3CCC[C@H]3C[C@@H]2NN)CCC[C@@H]1C(N)=O: 0.399
C[C@@]1(NC[C@@H]2[C@@H]3CCC[C@@H]3C[C@H]2NN)CCC[C@H]1C(N)=O: 0.000

**C10H10BrClN6O4S (±0.014 eV)**

COc1nncc(/N=C\n2ccc(Br)n2)c1[C@@](O)(Cl)S(N)(=O)=O: 0.123
COc1nncc(/N=C/n2ccc(Br)n2)c1[C@@](O)(Cl)S(N)(=O)=O: 0.000

**C7H10O5 (±0.01 eV)**

CC(=O)OCC(=O)/C=C(\O)CO: 0.000
CC(=O)OCC(=O)/C=C(/O)CO: 0.243